Bond dissociation enthalpies (calculated, gas phase, 298.15 K, some bonds left out, ±0.5 kcal/mol):

**CCCOC(=O)C=CS(C)(=O)=O**

bond: radicals formed | bond dissociation enthalpy (kcal/mol)
C-H: CCCOC(=O)C=[C]S(C)(=O)=O + [H] | 113.7
C-H: CCCOC(=O)[C]=CS(C)(=O)=O + [H] | 109.9
C-H: [CH2]S(=O)(=O)C=CC(=O)OCCC + [H] | 104.3
C-C: CCCO[C]=O + [CH]=CS(C)(=O)=O | 103.2
C-H: [CH2]CCOC(=O)C=CS(C)(=O)=O + [H] | 102.3
C-H: C[CH]COC(=O)C=CS(C)(=O)=O + [H] | 99.5
C-H: CC[CH]OC(=O)C=CS(C)(=O)=O + [H] | 98.0
C-O: CCC[O] + CS(=O)(=O)C=C[C]=O | 95.5
C-O: [CH2]CC + CS(=O)(=O)C=CC([O])=O | 92.3
C-C: [CH3] + [CH2]COC(=O)C=CS(C)(=O)=O | 90.9
C-C: [CH2]C + [CH2]OC(=O)C=CS(C)(=O)=O | 89.5
C-S: [CH]=CC(=O)OCCC + C[S](=O)=O | 80.0
C-S: CCCOC(=O)C=C[S](=O)=O + [CH3] | 72.5

**CN(C)C(N)C(=O)NCC(N)=O**

N-H: CN(C)C(N)C(=O)NCC([NH])=O + [H] | 114.5
N-H: CN(C)C(N)C(=O)[N]CC(N)=O + [H] | 111.9
N-H: CN(C)C([NH])C(=O)NCC(N)=O + [H] | 101.2
C-N: CN(C)C(N)C(=O)NC[C]=O + [NH2] | 101.0
C-N: CN(C)C(N)[C]=O + [NH]CC(N)=O | 100.1
C-N: CN(C)C(N)C([NH])=O + [CH2]C(N)=O | 97.5
C-H: [CH2]N(C)C(N)C(=O)NCC(N)=O + [H] | 95.8
C-H: CN(C)C(N)C(=O)N[CH]C(N)=O + [H] | 88.7
C-C: CN(C)[CH]N + NC(=O)CN[C]=O | 84.8
C-H: CN(C)[C](N)C(=O)NCC(N)=O + [H] | 82.8
C-C: [CH2]NC(=O)C(N)N(C)C + N[C]=O | 82.1
C-N: [CH3] + C[N]C(N)C(=O)NCC(N)=O | 80.7
C-N: CN(C)[CH]C(=O)NCC(N)=O + [NH2] | 75.6
C-N: C[N]C + N[CH]C(=O)NCC(N)=O | 70.6

**Fc1n[nH]c(OCn2ncc3c2CCC3)n1**

C-F: [F] + [c]1n[nH]c(OCn2ncc3c2CCC3)n1 | 132.0
C-H: Fc1n[nH]c(OCn2n[c]c3c2CCC3)n1 + [H] | 116.2
C-O: Fc1n[c][nH]n1 + [O]Cn1ncc2c1CCC2 | 112.9
C-H: Fc1n[nH]c(O[CH]n2ncc3c2CCC3)n1 + [H] | 99.2
N-H: FC1=N[N]C(OCn2ncc3c2CCC3)=N1 + [H] | 98.4
C-H: Fc1n[nH]c(OCn2ncc3c2C[CH]C3)n1 + [H] | 97.1
C-N: [CH2]Oc1nc(F)n[nH]1 + C1=N[N]C2=C1CCC2 | 92.9
C-H: Fc1n[nH]c(OCn2ncc3c2CC[CH]3)n1 + [H] | 89.9
C-H: Fc1n[nH]c(OCn2ncc3c2[CH]CC3)n1 + [H] | 86.5
C-O: [O]c1nc(F)n[nH]1 + [CH2]n1ncc2c1CCC2 | 59.5

**C#CC(O)C=CC=O**

C-H: [C]#CC(O)C=CC=O + [H] | 133.6
C-H: C#CC(O)[C]=CC=O + [H] | 110.0
C-H: C#CC(O)C=[C]C=O + [H] | 110.0
O-H: C#CC([O])C=CC=O + [H] | 108.1
C-C: [CH]=CC(O)C#C + [CH]=O | 97.3
C-H: C#CC(O)C=C[C]=O + [H] | 90.6
C-C: [C]#C + O=CC=C[CH]O | 90.3
C-C: C#C[CH]O + [CH]=CC=O | 85.7
C-O: C#C[CH]C=CC=O + [OH] | 69.0
C-H: C#C[C](O)C=CC=O + [H] | 63.9

**CC(C)(C)C1(O)CCS1**

C-H: [CH2]C(C)(C)C1(O)CCS1 + [H] | 102.6
C-H: CC(C)(C)C1(O)[CH]CS1 + [H] | 99.2
C-H: CC(C)(C)C1(O)C[CH]S1 + [H] | 94.4
C-O: CC(C)(C)[C]1CCS1 + [OH] | 93.2
C-C: [CH3] + C[C](C)C1(O)CCS1 | 85.4
C-C: C[C](C)C + O[C]1CCS1 | 84.1

**C=CCCNC(=O)C(C)N**

C-H: [CH]=CCCNC(=O)C(C)N + [H] | 111.0
N-H: C=CCC[N]C(=O)C(C)N + [H] | 109.9
C-H: C=[C]CCNC(=O)C(C)N + [H] | 107.8
C-H: [CH2]C(N)C(=O)NCCC=C + [H] | 101.9
C-C: [CH]=C + [CH2]CNC(=O)C(C)N | 101.4
N-H: C=CCCNC(=O)C(C)[NH] + [H] | 100.3
C-N: [CH2]CC=C + CC(N)C([NH])=O | 98.7
C-N: C=CCC[NH] + CC(N)[C]=O | 98.4
C-H: C=CC[CH]NC(=O)C(C)N + [H] | 92.3
C-H: C=C[CH]CNC(=O)C(C)N + [H] | 86.9
C-H: C=CCCNC(=O)[C](C)N + [H] | 82.7
C-C: C=CCCN[C]=O + C[CH]N | 82.4
C-N: C=CCCNC(=O)[CH]C + [NH2] | 82.2
C-C: C=CCCNC(=O)[CH]N + [CH3] | 74.2
C-C: [CH2]C=C + [CH2]NC(=O)C(C)N | 68.5

**CC(C)(C)CC(=O)c1ccccc1**

C-H: CC(C)(C)CC(=O)c1cc[c]cc1 + [H] | 112.8
C-H: CC(C)(C)CC(=O)c1c[c]ccc1 + [H] | 112.6
C-H: CC(C)(C)CC(=O)c1[c]cccc1 + [H] | 111.3
C-H: [CH2]C(C)(C)CC(=O)c1ccccc1 + [H] | 102.4
C-C: CC(C)(C)C[C]=O + [c]1ccccc1 | 96.5
C-H: CC(C)(C)[CH]C(=O)c1ccccc1 + [H] | 92.4
C-C: [CH3] + C[C](C)CC(=O)c1ccccc1 | 85.9
C-C: [CH2]C(C)(C)C + O=[C]c1ccccc1 | 83.6
C-C: C[C](C)C + [CH2]C(=O)c1ccccc1 | 80.5

**NNc1nnc2ccccc2c1Cl**

C-H: NNc1nnc2[c]cccc2c1Cl + [H] | 115.4
C-H: NNc1nnc2ccc[c]c2c1Cl + [H] | 113.9
C-H: NNc1nnc2c[c]ccc2c1Cl + [H] | 113.4
C-H: NNc1nnc2cc[c]cc2c1Cl + [H] | 112.9
C-Cl: NNc1[c]c2ccccc2nn1 + [Cl] | 96.3
C-N: [NH]N + Clc1[c]nnc2ccccc12 | 88.4
N-H: [NH]Nc1nnc2ccccc2c1Cl + [H] | 81.5
N-H: N[N]c1nnc2ccccc2c1Cl + [H] | 75.1
N-N: [NH2] + [NH]c1nnc2ccccc2c1Cl | 57.3